Deprotonation enthalpies of Nc1ccsc1 (calculated, isolated molecules, 298.15 K, machine-learned potential, ±0.018 eV)

{"ion_formed": "[NH-]c1ccsc1", "atom": "N", "deprotonation_enthalpy_ev": 16.043}